**Bond strengths (computed, gas phase, 298.15 K, machine-learned potential, ±0.6 kcal/mol)**

**NCc1cc([N+](=O)[O-])cc(C(F)(F)F)c1**

bond: radicals formed | bond dissociation enthalpy (kcal/mol)
C-N: NCc1c[c]cc(C(F)(F)F)c1 + O=[N+][O-] | 72.5
C-N: amino radical, [NH2] + [CH2]c1cc([N+](=O)[O-])cc(C(F)(F)F)c1 | 74.3
C-H: N[CH]c1cc([N+](=O)[O-])cc(C(F)(F)F)c1 + hydrogen atom, [H] | 79.3
C-C: [CH2]N + O=[N+]([O-])c1c[c]cc(C(F)(F)F)c1 | 97.6
N-H: [NH]Cc1cc([N+](=O)[O-])cc(C(F)(F)F)c1 + hydrogen atom, [H] | 100.3
C-C: NCc1c[c]cc([N+](=O)[O-])c1 + F[C](F)F | 109.8
C-H: NCc1[c]c(C(F)(F)F)cc([N+](=O)[O-])c1 + hydrogen atom, [H] | 114.7
C-H: NCc1[c]c([N+](=O)[O-])cc(C(F)(F)F)c1 + hydrogen atom, [H] | 115.7
C-H: NCc1cc([N+](=O)[O-])[c]c(C(F)(F)F)c1 + hydrogen atom, [H] | 117.3
C-F: NCc1cc([C](F)F)cc([N+](=O)[O-])c1 + fluorine atom, [F] | 118.7

**Nc1cc(Br)cc(C=O)c1**

C-Br: Nc1c[c]cc(C=O)c1 + bromine atom, [Br] | 81.3
C-H: Nc1cc(Br)cc([C]=O)c1 + hydrogen atom, [H] | 90.9
N-H: [NH]c1cc(Br)cc(C=O)c1 + hydrogen atom, [H] | 92.5
C-C: Nc1c[c]cc(Br)c1 + formyl radical, [CH]=O | 98.3
C-N: amino radical, [NH2] + O=Cc1c[c]cc(Br)c1 | 104.9
C-H: Nc1[c]c(C=O)cc(Br)c1 + hydrogen atom, [H] | 114.6
C-H: Nc1[c]c(Br)cc(C=O)c1 + hydrogen atom, [H] | 114.6
C-H: Nc1cc(Br)[c]c(C=O)c1 + hydrogen atom, [H] | 117.2